## Bond strengths of N#CCS(=O)(=O)NCS, calculated (isolated molecules, 298.15 K, from a machine-learned potential, ±0.5 kcal/mol)

| bond | radicals formed | bond dissociation enthalpy (kcal/mol) |
| --- | --- | --- |
| C-S | [CH2]C#N + O=[S](=O)NCS | 64.1 |
| C-S | [CH2]NS(=O)(=O)CC#N + sulfanyl radical ([SH]) | 70.8 |
| N-S | N#CC[S](=O)=O + [NH]CS | 77.4 |
| C-N | N#CCS([NH])(=O)=O + [CH2]S | 85.6 |
| S-H | N#CCS(=O)(=O)NC[S] + hydrogen atom ([H]) | 88.2 |
| C-H | N#CCS(=O)(=O)N[CH]S + hydrogen atom ([H]) | 94.1 |
| C-H | N#C[CH]S(=O)(=O)NCS + hydrogen atom ([H]) | 96.6 |
| N-H | N#CCS(=O)(=O)[N]CS + hydrogen atom ([H]) | 102.6 |
| C-C | [C]#N + [CH2]S(=O)(=O)NCS | 118.1 |